# Geometry (calculated, gas phase, Å, at the energy minimum)

25
C9H12ClNOS
C 1.053 3.317 0.815
H -0.395 -3.214 -1.550
S -0.415 -1.579 1.016
C 0.529 -3.100 1.117
O -1.847 -1.957 1.186
H 0.076 -3.854 0.476
H -1.827 -2.516 -1.173
C 1.603 2.769 -0.336
C -0.256 -1.314 -0.817
H 1.564 -2.906 0.840
H -0.901 0.153 -2.200
C -0.772 1.769 0.710
C -0.242 1.198 -0.446
H -0.544 3.268 2.241
C -0.916 0.033 -1.117
C -0.132 2.827 1.345
N -0.908 -2.344 -1.571
H 2.522 3.169 -0.738
H 0.478 -3.426 2.153
Cl 1.858 4.636 1.597
H -1.693 1.379 1.123
H -1.962 -0.029 -0.809
C 0.949 1.712 -0.958
H 1.369 1.289 -1.862
H 0.811 -1.281 -1.041

Structure: C[S@](=O)[C@@H](N)Cc1ccc(Cl)cc1